Reaction enthalpies from bond strengths, calculated (isolated molecules, 298.15 K, bond dissociation enthalpies in kJ/mol, ±2 kJ/mol)

BrCCc1cccc(Br)c1 + ammonia, N -> NBr + BrCCc1ccccc1
Broken: Br-C in BrCCc1cccc(Br)c1 343.2, N-H in ammonia, N 448.6
Formed: Br-N in NBr 217.8, C-H in BrCCc1ccccc1 471.5
ΔH = 791.8 - 689.3 = 102.5 kJ/mol

Brc1cccc(CCC2CC2)c1 + hydrogen sulfide, S -> Sc1cccc(Br)c1 + ethylcyclopropane, CCC1CC1
Broken: C-C in Brc1cccc(CCC2CC2)c1 433.4, S-H in hydrogen sulfide, S 380.5
Formed: C-S in Sc1cccc(Br)c1 366.2, C-H in ethylcyclopropane, CCC1CC1 424.2
ΔH = 813.9 - 790.4 = 23.5 kJ/mol